Conformers of Cc1cnn(CC[C@@]23C[C@H](C(F)F)CCC[C@H]2C3)c1, calculated (isolated molecules, atoms numbered as in the SMILES, hydrogens last, ±0.4 kJ/mol):

conformer: shape | relative energy (kJ/mol)
1: N4-N5-C6-C7 -56°; N5-C6-C7-C8 -66°; C6-C7-C8-C9 80°; C9-C10-C11-F12 171° | 0.00
2: N4-N5-C6-C7 70°; N5-C6-C7-C8 62°; C6-C7-C8-C9 72°; C9-C10-C11-F12 53° | 4.30
3: N4-N5-C6-C7 105°; N5-C6-C7-C8 -61°; C6-C7-C8-C9 83°; C9-C10-C11-F12 -62° | 6.67
4: N4-N5-C6-C7 -74°; N5-C6-C7-C8 -180°; C6-C7-C8-C9 78°; C9-C10-C11-F12 -62° | 7.56
5: N4-N5-C6-C7 68°; N5-C6-C7-C8 180°; C6-C7-C8-C9 78°; C9-C10-C11-F12 54° | 8.38